Computed forces (±0.009 eV/Å), one bond to hydrogen stretched or pressed. Atoms in the order of the SMILES, hydrogens last

molecule                            bond     relaxed length (Å)  length (Å)  force on H, away from its neighbour (eV/Å)  energy above the relaxed shape (eV)
COc1ccc(-c2ccc(S(C)(=O)=O)cc2)cc1   C1–H20   1.090               1.199       -2.570                                      0.154
Cc1ccc(COCS(C)(=O)=O)cc1            C4–H19   1.083               1.300       -4.160                                      0.554
CC(=O)Cc1cccc(/C=C\[C@@H]2CO2)c1    C15–H29  1.084               0.954       6.617                                       0.378
C=C(C)[C@@H]1C(=O)OC[C@@H]1C(C)=O   C1–H13   1.080               1.296       -4.193                                      0.554
COc1ccc(/C=C(/C2CC2)S(C)(=O)=O)cc1  C1–H19   1.084               1.301       -4.081                                      0.541